Calculated bonds broken and formed (isolated molecules, 298.15 K, bond dissociation enthalpies in kcal/mol, from a machine-learned potential, ±0.5 kcal/mol)

CCC(=O)OC(=O)CP(C)C + methane (C) → COC(=O)CP(C)C + propanal (CCC=O); broken O-C in CCC(=O)OC(=O)CP(C)C 89.3, C-H in methane (C) 104.7; formed O-C in COC(=O)CP(C)C 87.0, C-H in propanal (CCC=O) 89.3; ΔH 194.0 - 176.3 = 17.7 kcal/mol

N#Cc1cc(Cl)c[nH]1 + water (O) → N#CO + Clc1cc[nH]c1; broken C-C in N#Cc1cc(Cl)c[nH]1 140.2, O-H in water (O) 118.6; formed C-O in N#CO 117.6, C-H in Clc1cc[nH]c1 119.9; ΔH 258.8 - 237.5 = 21.3 kcal/mol